Conformers (computed, gas phase, atoms numbered as in the SMILES, hydrogens last, machine-learned potential, ±0.4 kJ/mol):

O=[N+]([O-])[SiH2]OCOC(F)(F)F:

conformer	shape	ΔE (kJ/mol)
1	O1-N2-Si4-O5 -174°; N2-Si4-O5-C6 -57°; Si4-O5-C6-O7 -37°; O5-C6-O7-C8 -90°; C6-O7-C8-F9 176°	0.0
2	O1-N2-Si4-O5 171°; N2-Si4-O5-C6 58°; Si4-O5-C6-O7 41°; O5-C6-O7-C8 87°; C6-O7-C8-F9 61°	0.0
3	O1-N2-Si4-O5 -1°; N2-Si4-O5-C6 54°; Si4-O5-C6-O7 67°; O5-C6-O7-C8 -106°; C6-O7-C8-F9 55°	2.7
4	O1-N2-Si4-O5 -161°; N2-Si4-O5-C6 -67°; Si4-O5-C6-O7 -127°; O5-C6-O7-C8 88°; C6-O7-C8-F9 62°	4.4
5	O1-N2-Si4-O5 -175°; N2-Si4-O5-C6 -57°; Si4-O5-C6-O7 -43°; O5-C6-O7-C8 157°; C6-O7-C8-F9 55°	6.3

15
O=[N+]([O-])[SiH2]OCOC(F)(F)F conformer 1, 0.0 kJ/mol
O -0.499 2.728 2.338
N -0.866 1.894 1.512
O -1.898 1.230 1.596
Si 0.280 1.678 0.087
O -0.413 0.675 -0.978
C -0.866 -0.624 -0.747
O -0.013 -1.317 0.158
C 1.011 -1.994 -0.401
F 1.740 -2.504 0.569
F 1.787 -1.212 -1.155
F 0.584 -2.985 -1.184
H 1.508 1.183 0.702
H 0.381 2.990 -0.540
H -0.905 -1.142 -1.701
H -1.832 -0.600 -0.257

15
O=[N+]([O-])[SiH2]OCOC(F)(F)F conformer 2, 0.0 kJ/mol
O -1.084 3.244 -1.403
N -0.700 2.473 -0.523
O -1.079 2.499 0.646
Si 0.508 1.204 -1.092
O 1.099 0.445 0.209
C 0.394 -0.252 1.192
O -0.642 -1.047 0.628
C -0.288 -2.284 0.226
F 0.167 -3.028 1.235
F -1.352 -2.867 -0.284
F 0.672 -2.264 -0.703
H 1.600 1.943 -1.711
H -0.277 0.368 -1.997
H -0.117 0.443 1.849
H 1.101 -0.877 1.729

15
O=[N+]([O-])[SiH2]OCOC(F)(F)F conformer 3, 2.7 kJ/mol
O 1.153 -2.083 -0.141
N 1.009 -1.586 -1.256
O 1.784 -1.743 -2.200
Si -0.443 -0.526 -1.652
O -1.393 -0.449 -0.346
C -1.139 -0.091 0.975
O -0.819 1.294 1.071
C 0.476 1.575 1.294
F 1.280 1.005 0.382
F 0.891 1.146 2.485
F 0.636 2.879 1.234
H -1.173 -1.248 -2.686
H 0.135 0.744 -2.078
H -2.062 -0.221 1.527
H -0.336 -0.696 1.390

15
O=[N+]([O-])[SiH2]OCOC(F)(F)F conformer 4, 4.4 kJ/mol
O -1.787 3.399 0.644
N -1.382 2.413 0.030
O -1.906 1.955 -0.985
Si 0.055 1.526 0.766
O 0.721 0.637 -0.407
C 0.131 -0.464 -1.037
O 1.007 -1.573 -0.980
C 0.912 -2.344 0.118
F -0.297 -2.901 0.239
F 1.809 -3.301 0.028
F 1.127 -1.659 1.247
H -0.578 0.736 1.825
H 1.004 2.543 1.194
H 0.012 -0.245 -2.091
H -0.830 -0.722 -0.590

O=[N+]([O-])[SiH2]OCOc1ccccc1:

conformer	shape	ΔE (kJ/mol)
1	O1-N2-Si4-O5 -177°; N2-Si4-O5-C6 -59°; Si4-O5-C6-O7 -34°; O5-C6-O7-C8 -76°; C6-O7-C8-C9 -174°	0.0
2	O1-N2-Si4-O5 5°; N2-Si4-O5-C6 54°; Si4-O5-C6-O7 24°; O5-C6-O7-C8 -167°; C6-O7-C8-C9 -12°	7.8
3	O1-N2-Si4-O5 7°; N2-Si4-O5-C6 -69°; Si4-O5-C6-O7 -175°; O5-C6-O7-C8 -77°; C6-O7-C8-C9 -174°	8.5
4	O1-N2-Si4-O5 -170°; N2-Si4-O5-C6 -70°; Si4-O5-C6-O7 -178°; O5-C6-O7-C8 -76°; C6-O7-C8-C9 -178°	8.5
5	O1-N2-Si4-O5 17°; N2-Si4-O5-C6 -71°; Si4-O5-C6-O7 -140°; O5-C6-O7-C8 -77°; C6-O7-C8-C9 12°	8.8

O=[N+]([O-])[SiH2]OCS:

conformer	shape	ΔE (kJ/mol)
1	O1-N2-Si4-O5 -10°; N2-Si4-O5-C6 56°; Si4-O5-C6-S7 26°; O5-C6-S7-H12 -85°	0.0
2	O1-N2-Si4-O5 -37°; N2-Si4-O5-C6 65°; Si4-O5-C6-S7 -114°; O5-C6-S7-H12 76°	6.8
3	O1-N2-Si4-O5 -14°; N2-Si4-O5-C6 66°; Si4-O5-C6-S7 -177°; O5-C6-S7-H12 76°	10.5
4	O1-N2-Si4-O5 167°; N2-Si4-O5-C6 64°; Si4-O5-C6-S7 166°; O5-C6-S7-H12 -75°	10.9

12
O=[N+]([O-])[SiH2]OCS conformer 1, 0.0 kJ/mol
O 1.054 -0.164 1.684
N 0.699 0.966 1.347
O 0.739 1.953 2.080
Si 0.037 1.295 -0.349
O 0.275 -0.008 -1.264
C -0.129 -1.350 -1.047
S -1.594 -1.555 -0.016
H 0.882 2.360 -0.878
H -1.346 1.691 -0.094
H 0.697 -1.894 -0.601
H -0.373 -1.772 -2.017
H -0.943 -1.523 1.153

12
O=[N+]([O-])[SiH2]OCS conformer 2, 6.8 kJ/mol
O -1.744 -0.818 0.015
N -1.615 0.023 0.910
O -2.433 0.214 1.804
Si -0.137 1.129 0.812
O 1.123 0.291 0.270
C 1.269 -0.296 -1.020
S 1.316 -2.088 -0.969
H 0.131 1.573 2.173
H -0.615 2.164 -0.113
H 0.474 0.032 -1.686
H 2.230 0.020 -1.417
H 0.001 -2.245 -0.780

12
O=[N+]([O-])[SiH2]OCS conformer 3, 10.5 kJ/mol
O 1.726 -0.408 -1.261
N 1.478 -1.331 -0.487
O 2.078 -2.405 -0.464
Si 0.081 -1.206 0.713
O -0.401 0.327 0.803
C -1.003 1.081 -0.244
S -1.305 2.773 0.262
H 0.630 -1.616 1.999
H -0.909 -2.117 0.128
H -0.362 1.066 -1.121
H -1.979 0.663 -0.490
H -0.034 3.174 0.163

12
O=[N+]([O-])[SiH2]OCS conformer 4, 10.9 kJ/mol
O 1.447 2.291 -1.901
N 1.008 1.212 -1.505
O 1.293 0.119 -1.992
Si -0.097 1.317 -0.033
O -0.854 -0.089 0.168
C -0.238 -1.333 0.480
S -1.442 -2.544 1.019
H 0.848 1.643 1.041
H -1.077 2.349 -0.347
H 0.225 -1.739 -0.416
H 0.521 -1.196 1.249
H -1.635 -2.030 2.238

O=[N+]([O-])c1ccc(CO[SiH2]CCl)cc1:

conformer	shape	ΔE (kJ/mol)
1	O1-N2-C4-C5 0°; C6-C7-C8-O9 54°; C7-C8-O9-Si10 70°; C8-O9-Si10-C11 -75°; O9-Si10-C11-Cl12 -176°	0.0
2	O1-N2-C4-C5 3°; C6-C7-C8-O9 -20°; C7-C8-O9-Si10 -101°; C8-O9-Si10-C11 69°; O9-Si10-C11-Cl12 -69°	0.1
3	O1-N2-C4-C5 179°; C6-C7-C8-O9 -2°; C7-C8-O9-Si10 155°; C8-O9-Si10-C11 77°; O9-Si10-C11-Cl12 -64°	0.3
4	O1-N2-C4-C5 -179°; C6-C7-C8-O9 -135°; C7-C8-O9-Si10 88°; C8-O9-Si10-C11 90°; O9-Si10-C11-Cl12 -61°	3.3

O=[N+]([O-])c1ccc(CO[SiH2]Cl)cc1:

conformer	shape	ΔE (kJ/mol)
1	O1-N2-C4-C5 180°; C6-C7-C8-O9 70°; C7-C8-O9-Si10 57°; C8-O9-Si10-Cl11 51°	0.0
2	O1-N2-C4-C5 180°; C6-C7-C8-O9 -180°; C7-C8-O9-Si10 170°; C8-O9-Si10-Cl11 61°	0.5
3	O1-N2-C4-C5 179°; C6-C7-C8-O9 108°; C7-C8-O9-Si10 -116°; C8-O9-Si10-Cl11 57°	3.6
4	O1-N2-C4-C5 1°; C6-C7-C8-O9 -78°; C7-C8-O9-Si10 -177°; C8-O9-Si10-Cl11 -61°	3.8
5	O1-N2-C4-C5 -179°; C6-C7-C8-O9 -109°; C7-C8-O9-Si10 136°; C8-O9-Si10-Cl11 -57°	4.5

O=[N+]([O-])c1ccc(CO[SiH2]c2ccccc2)cc1:

conformer	shape	ΔE (kJ/mol)
1	O1-N2-C4-C5 180°; C6-C7-C8-O9 -59°; C7-C8-O9-Si10 -82°; C8-O9-Si10-C11 55°; O9-Si10-C11-C12 60°	0.0
2	O1-N2-C4-C5 179°; C6-C7-C8-O9 65°; C7-C8-O9-Si10 79°; C8-O9-Si10-C11 -61°; O9-Si10-C11-C12 -55°	0.1
3	O1-N2-C4-C5 -178°; C6-C7-C8-O9 -123°; C7-C8-O9-Si10 84°; C8-O9-Si10-C11 -50°; O9-Si10-C11-C12 -66°	0.2
4	O1-N2-C4-C5 179°; C6-C7-C8-O9 116°; C7-C8-O9-Si10 -57°; C8-O9-Si10-C11 -44°; O9-Si10-C11-C12 -61°	4.2
5	O1-N2-C4-C5 0°; C6-C7-C8-O9 178°; C7-C8-O9-Si10 169°; C8-O9-Si10-C11 -57°; O9-Si10-C11-C12 114°	5.9